Calculated acidities (gas phase, 298.15 K, machine-learned potential, ±2 kJ/mol)

**CC(C)(C)c1cnc(S)cn1**

ion formed	atom	deprotonation enthalpy (kJ/mol)
CC(C)(C)c1cnc([S-])cn1	S	1395.7

**CC(C)c1cnc(C(=O)O)cn1**

ion formed	atom	deprotonation enthalpy (kJ/mol)
CC(C)c1cnc(C(=O)[O-])cn1	O	1420.4